## Calculated tautomeric equilibria (isolated molecules, 298.15 K, from a machine-learned potential, ±1.5 kJ/mol)

{"tautomer_a": "OC=C1CCC1CO", "tautomer_b": "O=CC1CCC1CO", "delta_h_a_to_b_kj_per_mol": -28, "delta_g_a_to_b_kj_per_mol": -27, "b_at_equilibrium": ">99"}